Geometry (computed, isolated molecules, Å, at the energy minimum)

CC(=O)Oc1ccc(S)o1, C6H6O3S:

16
CC(=O)Oc1ccc(S)o1 C6H6O3S
H 2.5077 -2.0331 3.0588
H -0.2623 0.0486 -3.5741
O -1.2710 1.7104 -1.1278
C -0.4080 -0.4313 2.4386
H 0.9614 1.2513 -3.1966
O 0.7697 -1.2356 0.7182
H -1.4639 1.1168 1.1683
C 0.5210 -1.3475 2.0692
H -0.6824 1.7817 -3.6290
C -0.0998 1.0231 -3.1199
C -0.4960 0.9847 -1.6782
C -0.0090 -0.2321 0.2784
H -0.7891 -0.2980 3.4350
S 1.3100 -2.6231 2.9413
C -0.7655 0.3108 1.2656
O 0.1771 -0.0268 -1.0478

Rotational constants (GHz): 3.929, 0.538, 0.476

CC(=O)Oc1ccc([N+](=O)[O-])o1, C6H5NO5:

17
CC(=O)Oc1ccc([N+](=O)[O-])o1 C6H5NO5
O -3.6110 0.2766 2.6598
O 1.1210 -0.4603 -0.2331
H 2.9948 -1.8176 -1.3853
O 1.2716 0.6382 -2.2069
C -1.7848 0.1028 1.3606
H 3.5962 -0.4601 -2.3733
C 3.1039 -0.7374 -1.4489
C -0.9910 0.8743 -0.5584
H 3.6939 -0.4139 -0.5942
N -2.5082 -0.2435 2.5390
O -1.9868 -1.0177 3.3260
C -2.1072 0.9201 0.3317
H -0.8610 1.3853 -1.4905
H -3.0202 1.4767 0.2304
C -0.1056 0.0259 0.0351
C 1.7585 -0.0913 -1.3969
O -0.5641 -0.4583 1.2047

Rotational constants (GHz): 3.081, 0.462, 0.403

CC(=O)Oc1ccc([Si](C)(C)C)o1, C9H14O3Si:

27
CC(=O)Oc1ccc([Si](C)(C)C)o1 C9H14O3Si
H -2.8165 -1.9571 3.9827
H -1.8436 2.1713 -1.2272
O -0.4393 -3.4713 2.6932
C -1.2338 1.9933 -2.1138
Si 0.4881 1.4651 -1.6320
C 1.5026 1.0251 -3.1327
C -0.9874 -2.4611 3.0252
C -1.8077 -2.2551 4.2598
C 0.3883 -0.0806 -0.5998
O -0.9494 -1.3009 2.3051
C 0.8950 -1.3373 -0.7354
H 2.3232 2.5367 -0.3620
O -0.3393 -0.0349 0.5832
H 1.5038 -1.6789 -1.5551
C 0.4790 -2.1158 0.3941
H 0.7496 3.0111 0.2765
H 2.5036 0.6970 -2.8503
H 1.6088 1.8897 -3.7894
H 0.6888 -3.1412 0.6213
C 1.3068 2.8156 -0.6406
H 1.0325 0.2261 -3.7069
H -1.3774 -1.4531 4.8557
H -1.7272 1.2262 -2.7111
H -1.8307 -3.1765 4.8292
C -0.2597 -1.2542 1.1367
H -1.2113 2.9156 -2.6964
H 1.3532 3.7454 -1.2099

Rotational constants (GHz): 1.723, 0.312, 0.289

CC(=O)Oc1ccco1, C6H6O3:

15
CC(=O)Oc1ccco1 C6H6O3
C -2.3717 1.7373 0.6753
C 0.3712 -0.5519 0.0656
O -0.4570 1.8855 -0.7812
H -3.1627 1.0247 0.4526
H -2.6332 2.7189 0.2985
C -1.0974 1.2872 0.0332
O 0.5361 -1.7477 0.6606
O -0.7534 0.0574 0.5178
C 2.2235 -1.4217 -0.7632
C 1.3591 -0.2747 -0.8195
H 3.1251 -1.5779 -1.3275
H -2.2472 1.7668 1.7554
H 1.4551 0.6088 -1.4167
C 1.6864 -2.2736 0.1371
H 1.9659 -3.2391 0.5119

Rotational constants (GHz): 4.998, 1.055, 0.876

CC(=O)c1ccc(CC#N)o1, C8H7NO2:

18
CC(=O)c1ccc(CC#N)o1 C8H7NO2
C -1.2846 -0.9751 -1.9743
C 0.9133 0.4137 -1.7544
H 0.4395 0.1564 3.8718
C -0.1689 -0.2652 -1.2900
O 2.1363 1.1643 2.3064
O -0.1824 -0.2790 0.0630
C 1.1546 0.5636 1.9187
N -3.6191 0.0933 -1.4427
H 0.0828 -1.1217 2.6803
C 0.9236 0.4139 0.4743
H -1.1184 -0.9408 -3.0491
C -2.5910 -0.3781 -1.6787
H 1.1627 0.5793 -2.7874
H -0.8456 0.3638 2.6500
H 2.5371 1.4262 -0.5586
C 1.6273 0.8556 -0.6034
C 0.1439 -0.0469 2.8481
H -1.3110 -2.0232 -1.6742

Rotational constants (GHz): 2.157, 0.680, 0.552